## Tautomeric equilibria (calculated, gas phase, 298.15 K, from a machine-learned potential, ±3 kJ/mol)

tautomer A: tautomer B, ΔH (A to B) (kJ/mol), ΔG (A to B) (kJ/mol)
- CC(CF)Sc1n[nH]c2ccccc12: CC(CF)Sc1[nH]nc2ccccc12, 15, 17